Effects of one substituent (computed, gas phase, 298.15 K, machine-learned potential, ±0.02 eV)

Bond dissociation enthalpy:

{"substituent": "trimethylsilyl", "molecule": "CP(C)C1CCC=C1[Si](C)(C)C", "product": "CP(C)C1[CH]CC=C1[Si](C)(C)C + [H]", "bond_dissociation_enthalpy_ev": 4.108}
{"substituent": "methylthio", "molecule": "CSC1=CCCC1P(C)C", "product": "CSC1=CC[CH]C1P(C)C + [H]", "bond_dissociation_enthalpy_ev": 4.120}
{"substituent": "trifluoromethyl", "molecule": "CP(C)C1CCC=C1C(F)(F)F", "product": "CP(C)C1[CH]CC=C1C(F)(F)F + [H]", "bond_dissociation_enthalpy_ev": 4.128}
{"substituent": "4-fluorophenyl", "molecule": "CP(C)C1CCC=C1c1ccc(F)cc1", "product": "CP(C)C1[CH]CC=C1c1ccc(F)cc1 + [H]", "bond_dissociation_enthalpy_ev": 4.130}
{"substituent": "4-pyridyl", "molecule": "CP(C)C1CCC=C1c1ccncc1", "product": "CP(C)C1[CH]CC=C1c1ccncc1 + [H]", "bond_dissociation_enthalpy_ev": 4.133}
{"substituent": "H", "molecule": "CP(C)C1C=CCC1", "product": "CP(C)C1[CH]CC=C1 + [H]", "bond_dissociation_enthalpy_ev": 4.134}
{"substituent": "4-aminophenyl", "molecule": "CP(C)C1CCC=C1c1ccc(N)cc1", "product": "CP(C)C1[CH]CC=C1c1ccc(N)cc1 + [H]", "bond_dissociation_enthalpy_ev": 4.135}
{"substituent": "chloro", "molecule": "CP(C)C1CCC=C1Cl", "product": "CP(C)C1[CH]CC=C1Cl + [H]", "bond_dissociation_enthalpy_ev": 4.145}

Deprotonation enthalpy:

{"substituent": "cyano", "molecule": "N#CC(=O)CC(=O)C(F)F", "product": "N#CC(=O)[CH-]C(=O)C(F)F", "deprotonation_enthalpy_ev": 13.485}
{"substituent": "methylsulfonyl", "molecule": "CS(=O)(=O)C(=O)CC(=O)C(F)F", "product": "CS(=O)(=O)C(=O)[CH-]C(=O)C(F)F", "deprotonation_enthalpy_ev": 13.538}
{"substituent": "formyl", "molecule": "O=CC(=O)CC(=O)C(F)F", "product": "O=CC(=O)[CH-]C(=O)C(F)F", "deprotonation_enthalpy_ev": 13.943}
{"substituent": "4-(trifluoromethyl)phenyl", "molecule": "O=C(CC(=O)C(F)F)c1ccc(C(F)(F)F)cc1", "product": "O=C([CH-]C(=O)C(F)F)c1ccc(C(F)(F)F)cc1", "deprotonation_enthalpy_ev": 13.978}
{"substituent": "2-hydroxyethyl", "molecule": "O=C(CCO)CC(=O)C(F)F", "product": "O=C([CH-]C(=O)C(F)F)CCO", "deprotonation_enthalpy_ev": 14.040}
{"substituent": "H", "molecule": "O=CCC(=O)C(F)F", "product": "O=C[CH-]C(=O)C(F)F", "deprotonation_enthalpy_ev": 14.152}
{"substituent": "vinyl", "molecule": "C=CC(=O)CC(=O)C(F)F", "product": "C=CC(=O)[CH-]C(=O)C(F)F", "deprotonation_enthalpy_ev": 14.234}
{"substituent": "methyl", "molecule": "CC(=O)CC(=O)C(F)F", "product": "CC(=O)[CH-]C(=O)C(F)F", "deprotonation_enthalpy_ev": 14.295}
{"substituent": "ethyl", "molecule": "CCC(=O)CC(=O)C(F)F", "product": "CCC(=O)[CH-]C(=O)C(F)F", "deprotonation_enthalpy_ev": 14.307}

Proton affinity:

{"substituent": "nitro", "molecule": "O=Cc1cc([N+](=O)[O-])n[nH]1", "product": "O=Cc1cc([N+](=O)[O-])[nH+][nH]1", "proton_affinity_ev": 8.309}
{"substituent": "cyano", "molecule": "N#Cc1cc(C=O)[nH]n1", "product": "N#Cc1cc(C=O)[nH][nH+]1", "proton_affinity_ev": 8.328}
{"substituent": "trifluoromethyl", "molecule": "O=Cc1cc(C(F)(F)F)n[nH]1", "product": "O=Cc1cc(C(F)(F)F)[nH+][nH]1", "proton_affinity_ev": 8.478}
{"substituent": "fluoro", "molecule": "O=Cc1cc(F)n[nH]1", "product": "O=Cc1cc(F)[nH+][nH]1", "proton_affinity_ev": 8.599}
{"substituent": "methylsulfonyl", "molecule": "CS(=O)(=O)c1cc(C=O)[nH]n1", "product": "CS(=O)(=O)c1cc(C=O)[nH][nH+]1", "proton_affinity_ev": 8.654}
{"substituent": "acetyl", "molecule": "CC(=O)c1cc(C=O)[nH]n1", "product": "CC(=O)c1cc(C=O)[nH][nH+]1", "proton_affinity_ev": 8.712}
{"substituent": "chloro", "molecule": "O=Cc1cc(Cl)n[nH]1", "product": "O=Cc1cc(Cl)[nH+][nH]1", "proton_affinity_ev": 8.746}
{"substituent": "bromo", "molecule": "O=Cc1cc(Br)n[nH]1", "product": "O=Cc1cc(Br)[nH+][nH]1", "proton_affinity_ev": 8.796}
{"substituent": "carboxy", "molecule": "O=Cc1cc(C(=O)O)n[nH]1", "product": "O=Cc1cc(C(=O)O)[nH+][nH]1", "proton_affinity_ev": 8.814}
{"substituent": "carbamoyl", "molecule": "NC(=O)c1cc(C=O)[nH]n1", "product": "NC(=O)c1cc(C=O)[nH][nH+]1", "proton_affinity_ev": 8.840}
{"substituent": "H", "molecule": "O=Cc1ccn[nH]1", "product": "O=Cc1cc[nH+][nH]1", "proton_affinity_ev": 8.940}
{"substituent": "ethynyl", "molecule": "C#Cc1cc(C=O)[nH]n1", "product": "C#Cc1cc(C=O)[nH][nH+]1", "proton_affinity_ev": 8.944}
{"substituent": "hydroxy", "molecule": "O=Cc1cc(O)n[nH]1", "product": "O=Cc1cc(O)[nH+][nH]1", "proton_affinity_ev": 8.945}
{"substituent": "mercapto", "molecule": "O=Cc1cc(S)n[nH]1", "product": "O=Cc1cc(S)[nH+][nH]1", "proton_affinity_ev": 8.947}
{"substituent": "methoxycarbonyl", "molecule": "COC(=O)c1cc(C=O)[nH]n1", "product": "COC(=O)c1cc(C=O)[nH][nH+]1", "proton_affinity_ev": 8.976}
{"substituent": "vinyl", "molecule": "C=Cc1cc(C=O)[nH]n1", "product": "C=Cc1cc(C=O)[nH][nH+]1", "proton_affinity_ev": 9.106}
{"substituent": "methylthio", "molecule": "CSc1cc(C=O)[nH]n1", "product": "CSc1cc(C=O)[nH][nH+]1", "proton_affinity_ev": 9.119}
{"substituent": "methoxy", "molecule": "COc1cc(C=O)[nH]n1", "product": "COc1cc(C=O)[nH][nH+]1", "proton_affinity_ev": 9.131}
{"substituent": "acetoxy", "molecule": "CC(=O)Oc1cc(C=O)[nH]n1", "product": "CC(=O)Oc1cc(C=O)[nH][nH+]1", "proton_affinity_ev": 9.187}
{"substituent": "ethyl", "molecule": "CCc1cc(C=O)[nH]n1", "product": "CCc1cc(C=O)[nH][nH+]1", "proton_affinity_ev": 9.206}
{"substituent": "phenyl", "molecule": "O=Cc1cc(-c2ccccc2)n[nH]1", "product": "O=Cc1cc(-c2ccccc2)[nH+][nH]1", "proton_affinity_ev": 9.208}
{"substituent": "isopropyl", "molecule": "CC(C)c1cc(C=O)[nH]n1", "product": "CC(C)c1cc(C=O)[nH][nH+]1", "proton_affinity_ev": 9.241}
{"substituent": "amino", "molecule": "Nc1cc(C=O)[nH]n1", "product": "Nc1cc(C=O)[nH][nH+]1", "proton_affinity_ev": 9.250}
{"substituent": "cyclopropyl", "molecule": "O=Cc1cc(C2CC2)n[nH]1", "product": "O=Cc1cc(C2CC2)[nH+][nH]1", "proton_affinity_ev": 9.257}
{"substituent": "hydroxymethyl", "molecule": "O=Cc1cc(CO)n[nH]1", "product": "O=Cc1cc(CO)[nH+][nH]1", "proton_affinity_ev": 9.264}
{"substituent": "tert-butyl", "molecule": "CC(C)(C)c1cc(C=O)[nH]n1", "product": "CC(C)(C)c1cc(C=O)[nH][nH+]1", "proton_affinity_ev": 9.271}
{"substituent": "acetamido", "molecule": "CC(=O)Nc1cc(C=O)[nH]n1", "product": "CC(=O)Nc1cc(C=O)[nH][nH+]1", "proton_affinity_ev": 9.371}
{"substituent": "benzyl", "molecule": "O=Cc1cc(Cc2ccccc2)n[nH]1", "product": "O=Cc1cc(Cc2ccccc2)[nH+][nH]1", "proton_affinity_ev": 9.376}
{"substituent": "aminomethyl", "molecule": "NCc1cc(C=O)[nH]n1", "product": "NCc1cc(C=O)[nH][nH+]1", "proton_affinity_ev": 9.421}
{"substituent": "dimethylamino", "molecule": "CN(C)c1cc(C=O)[nH]n1", "product": "CN(C)c1cc(C=O)[nH][nH+]1", "proton_affinity_ev": 9.488}